Conformers of C[C@]1(C(F)(F)F)CCCCc2cc(O)cc(CN)c21, calculated (gas phase, atoms numbered as in the SMILES, hydrogens last, machine-learned potential, ±0.4 kJ/mol):

conformer	shape	relative energy (kJ/mol)
1	C1-C2-C3-F4 -59°; C12-C13-O14-H32 0°; C15-C16-C17-N18 -81°; C16-C17-N18-H36 51°	0.0
2	C1-C2-C3-F4 -58°; C12-C13-O14-H32 -1°; C15-C16-C17-N18 20°; C16-C17-N18-H36 67°	3.4
3	C1-C2-C3-F4 -179°; C12-C13-O14-H32 179°; C15-C16-C17-N18 69°; C16-C17-N18-H36 -50°	3.4
4	C1-C2-C3-F4 62°; C12-C13-O14-H32 1°; C15-C16-C17-N18 10°; C16-C17-N18-H36 163°	8.5
5	C1-C2-C3-F4 -51°; C12-C13-O14-H32 -177°; C15-C16-C17-N18 -54°; C16-C17-N18-H36 -62°	17.4